Distorted molecules: calculated positions (Å) and forces (kJ/mol/Å, ±0.9); atoms in the order of the SMILES, hydrogens last

Cl[C@H]1N[C@H]1C1CCC1

Energy above the relaxed shape: 224.0 kJ/mol

18
positions, forces
Cl 1.350 1.736 2.314 -7.5 -17.3 2.7
C 0.150 2.143 1.081 66.5 108.1 83.7
N 0.657 2.406 -0.204 164.8 155.5 -195.1
C -0.160 1.278 -0.046 -39.2 -303.9 148.2
C 0.319 -0.207 -0.028 359.8 462.0 -380.3
C -0.360 -1.200 0.635 -725.0 -429.6 335.3
C -0.193 -2.295 -0.451 383.6 425.1 -69.5
C 0.139 -0.886 -1.415 103.1 -267.4 430.5
H -0.485 2.902 1.457 -87.9 7.9 47.1
H 0.324 3.263 -0.705 8.5 -140.6 77.2
H -1.168 1.244 -0.326 -147.2 51.0 -64.6
H 1.387 -0.258 0.240 -22.4 28.5 -8.5
H -1.638 -1.048 0.770 329.1 8.3 -42.7
H -0.055 -1.513 1.625 7.7 20.5 29.5
H -0.927 -2.889 -0.876 -115.8 -135.5 -12.5
H 0.856 -2.634 -0.319 -100.6 -89.7 -21.0
H 1.000 -0.968 -1.990 85.8 11.8 -153.7
H -0.775 -0.634 -1.745 -263.2 105.1 -206.5

Bond to hydrogen, length, relaxed length, force on H away from its neighbour:
C2–H9 1.059 1.080 75.1
N3–H10 1.047 1.012 -154.7
C4–H11 1.047 1.087 157.4
C5–H12 1.102 1.089 -25.1
C6–H13 1.294 1.091 -328.5
C6–H14 1.082 1.088 23.2
C7–H15 1.035 1.087 164.9
C7–H16 1.110 1.088 -70.2
C8–H17 1.039 1.087 155.3
C8–H18 1.004 1.091 333.9

N#Cc1ccc(C[C@H](F)c2ccncc2)cc1

Energy above the relaxed shape: 940.9 kJ/mol

28
positions, forces
N -2.641 -4.380 -2.192 -732.3 -1063.3 -296.3
C -2.039 -3.535 -1.940 818.6 1312.9 334.8
C -1.223 -2.259 -1.710 797.5 -1648.6 -61.3
C 0.345 -2.617 -1.590 -334.9 344.9 25.0
C 1.257 -1.576 -1.342 -27.2 -157.6 -62.2
C 0.704 -0.340 -1.181 -508.2 631.3 -178.8
C 1.446 1.069 -0.990 258.3 -1582.4 451.3
C 1.996 1.029 0.306 162.5 527.6 863.5
F 2.759 0.010 0.871 -49.7 -70.3 -171.0
C 0.847 1.305 1.342 -250.0 -292.4 -89.0
C 0.039 0.147 1.796 170.4 89.6 393.2
C -1.032 0.340 2.777 215.4 766.5 -598.5
N -1.757 1.558 2.789 346.8 67.4 -172.8
C -1.100 2.675 2.032 -119.7 -285.8 298.3
C 0.199 2.532 1.408 -269.2 -14.2 110.5
C -0.764 0.002 -1.518 490.8 -233.2 220.9
C -1.555 -1.121 -1.657 -632.1 1315.9 46.4
H 0.615 -3.606 -1.563 54.9 -209.6 -32.4
H 2.359 -1.703 -1.356 -90.1 -16.9 37.9
H 1.078 1.825 -1.169 -695.8 1241.1 -318.6
H 2.195 0.845 -1.510 607.1 -61.7 -514.1
H 2.717 2.000 0.663 -150.8 -196.7 -184.1
H 0.570 -0.803 2.075 -37.5 62.5 -133.3
H -1.522 -0.406 3.122 -274.2 -477.5 270.5
H -1.759 3.582 2.299 164.6 -107.3 -123.9
H 0.546 3.376 0.894 79.5 110.7 -45.8
H -1.250 0.931 -1.258 53.6 21.5 -24.4
H -2.584 -0.779 -1.613 -48.5 -74.3 -45.7

Bond to hydrogen, length, relaxed length, force on H away from its neighbour:
C4–H18 1.026 1.080 215.7
C5–H19 1.109 1.080 -88.0
C7–H20 0.860 1.090 1455.7
C7–H21 0.939 1.090 783.7
C8–H22 1.261 1.091 -289.8
C11–H23 1.124 1.079 -103.7
C12–H24 0.957 1.081 610.2
C14–H25 1.152 1.082 -207.3
C15–H26 1.047 1.083 138.0
C16–H27 1.080 1.082 -11.5
C17–H28 1.085 1.081 20.7

CBCC(=O)O

Energy above the relaxed shape: 23.9 kJ/mol

13
positions, forces
C 0.658 -0.994 1.231 138.8 106.6 209.0
B -0.154 -1.148 -0.001 -133.3 -189.5 -162.4
C -0.500 -0.057 -1.077 -218.5 -29.0 16.1
C 0.006 1.264 -0.742 155.8 165.6 32.6
O 1.106 1.713 -1.034 -112.5 -51.1 11.0
O -0.826 1.971 0.075 -10.9 -61.0 -40.2
H 1.225 -0.027 1.277 -16.6 -93.6 5.7
H -0.078 -0.913 2.063 11.1 -7.0 -31.6
H 1.281 -1.868 1.527 -32.3 64.9 -36.9
H -0.633 -2.279 -0.223 29.3 93.1 5.6
H -1.637 -0.018 -1.187 128.2 -10.2 26.9
H -0.155 -0.383 -2.039 42.3 -15.5 -44.1
H -0.366 2.792 0.258 18.7 26.7 8.3

Bond to hydrogen, length, relaxed length, force on H away from its neighbour:
C1–H7 1.122 1.089 -88.8
C1–H8 1.114 1.097 -31.4
C1–H9 1.113 1.090 -78.8
B2–H10 1.248 1.193 -96.6
C3–H11 1.143 1.093 -130.5
C3–H12 1.073 1.093 57.9
O6–H13 0.959 0.965 33.4

COC/C=C/C=C/c1ccc(N)cc1

Energy above the relaxed shape: 234.6 kJ/mol

29
positions, forces
C -0.568 4.703 -2.304 203.9 147.9 97.2
O 0.516 5.191 -1.388 -173.5 -98.8 -35.5
C 0.409 4.517 -0.141 29.8 114.0 138.2
C 0.856 3.100 -0.183 -584.2 -98.5 180.7
C -0.061 2.099 0.195 183.1 235.2 -64.3
C 0.329 0.717 0.181 -97.2 171.8 -1.4
C -0.493 -0.220 0.550 -284.4 -326.9 131.5
C -0.327 -1.700 0.620 448.5 92.9 -235.8
C 0.958 -2.288 0.095 -345.8 147.0 206.1
C 1.136 -3.603 0.256 -7.2 -221.8 -137.7
C 0.049 -4.458 0.659 430.9 -227.7 -8.4
N 0.375 -5.899 0.673 -1403.9 426.9 119.7
C -1.063 -3.906 1.153 -131.7 -276.0 47.2
C -1.228 -2.577 1.085 -295.7 319.7 86.2
H -1.529 4.832 -1.826 -24.4 24.6 -1.8
H -0.411 3.667 -2.518 10.8 -55.4 -30.4
H -0.387 5.359 -3.158 -56.2 -40.0 -6.5
H 1.067 5.078 0.567 -18.3 -23.3 -62.4
H -0.608 4.628 0.362 78.4 -29.9 -96.8
H 1.793 2.889 -0.472 305.3 -78.2 -100.6
H -1.075 2.404 0.539 82.8 -36.0 -32.6
H 1.239 0.498 -0.231 230.7 -47.0 -72.4
H -1.504 0.044 0.880 28.7 31.8 1.9
H 1.669 -1.626 -0.279 118.4 69.5 -57.8
H 2.019 -4.101 -0.176 -27.7 29.5 44.2
H -0.328 -6.366 1.349 226.8 59.1 -162.3
H 1.204 -6.113 0.683 1031.6 -270.7 55.2
H -1.815 -4.577 1.567 -10.8 34.4 -8.5
H -2.177 -2.085 1.396 50.8 -74.0 7.5

Bond to hydrogen, length, relaxed length, force on H away from its neighbour:
C1–H15 1.081 1.095 23.8
C1–H16 1.069 1.092 61.3
C1–H17 1.092 1.086 -28.3
C3–H18 1.118 1.090 -62.0
C3–H19 1.140 1.096 -115.6
C4–H20 1.003 1.086 330.6
C5–H21 1.113 1.086 -95.3
C6–H22 1.023 1.084 244.5
C7–H23 1.096 1.086 -18.2
C9–H24 1.041 1.081 145.8
C10–H25 1.102 1.081 -52.9
N12–H26 1.081 1.006 -274.4
N12–H27 0.856 1.006 1067.1
C13–H28 1.090 1.083 -17.0
C14–H29 1.113 1.082 -73.9

C[Si](C)(C)CC(=O)C(=O)C[C@H]1CO1

Energy above the relaxed shape: 123.7 kJ/mol

29
positions, forces
C 3.002 0.851 -1.920 -135.3 -48.3 117.4
Si 1.587 0.476 -0.742 -13.4 53.4 -1.5
C 1.674 -1.241 -0.056 180.7 38.5 75.3
C 1.601 1.702 0.646 329.2 156.2 -35.4
C -0.059 0.720 -1.730 31.7 394.1 435.9
C -1.240 0.780 -0.746 -43.8 348.9 -85.2
O -1.730 1.835 -0.262 156.7 -200.3 -95.3
C -1.996 -0.458 -0.493 11.4 -182.5 45.9
O -1.624 -1.492 -1.024 -37.6 19.8 -2.5
C -3.096 -0.454 0.552 87.7 350.9 -35.0
C -2.451 -0.712 1.859 129.6 -193.9 67.9
C -1.469 -1.863 2.047 -167.0 361.9 -7.3
O -1.072 -0.403 1.991 12.3 -154.6 -26.7
H 2.908 1.836 -2.275 13.9 134.4 -31.6
H 3.927 0.669 -1.444 107.4 6.1 51.0
H 2.936 0.216 -2.746 -4.6 -107.0 -137.7
H 2.709 -1.469 0.380 -139.7 36.9 -45.7
H 0.918 -1.369 0.698 -20.8 -15.0 34.0
H 1.513 -1.923 -0.849 -24.4 -91.1 -74.3
H 0.896 1.585 1.385 -175.9 -52.8 150.0
H 1.583 2.783 0.377 -26.2 -69.5 -32.1
H 2.614 1.671 1.198 -120.7 -35.1 -75.7
H -0.125 -0.017 -2.375 -58.7 -344.5 -306.7
H 0.102 1.707 -2.208 -40.9 -49.0 24.3
H -3.817 -1.150 0.289 -134.6 -130.0 -30.2
H -3.531 0.608 0.628 43.9 -158.0 -37.7
H -3.010 -0.419 2.715 -45.4 10.5 56.5
H -1.402 -2.315 2.980 22.9 -32.2 157.5
H -1.243 -2.481 1.244 61.3 -47.9 -155.1

Bond to hydrogen, length, relaxed length, force on H away from its neighbour:
C1–H14 1.051 1.092 135.4
C1–H15 1.056 1.091 116.0
C1–H16 1.044 1.090 174.3
C3–H17 1.146 1.091 -150.9
C3–H18 1.075 1.089 40.2
C3–H19 1.058 1.089 118.1
C4–H20 1.028 1.090 234.5
C4–H21 1.114 1.091 -59.3
C4–H22 1.154 1.091 -141.2
C5–H23 0.982 1.090 464.1
C5–H24 1.108 1.090 -60.1
C10–H25 1.036 1.090 188.7
C10–H26 1.150 1.087 -165.0
C11–H27 1.064 1.083 72.2
C12–H28 1.039 1.081 156.9
C12–H29 1.038 1.083 161.8

NCC[C@H](O)[C@@H](O)[SiH3]

Energy above the relaxed shape: 995.2 kJ/mol

21
positions, forces
N 0.396 0.638 -2.240 455.8 239.1 1161.4
C 1.270 -0.619 -1.585 -502.9 -4.7 -1357.2
C 1.568 -0.304 -0.379 -284.9 -1133.1 801.5
C 0.373 -0.500 0.861 -212.1 -271.9 -578.1
O -0.444 -1.773 0.567 127.3 207.3 52.1
C -0.517 0.672 0.790 -1355.5 -1596.7 194.5
O -1.465 0.583 -0.427 -284.8 -187.3 714.4
Si -1.799 0.776 2.215 285.7 -507.1 150.4
H 1.357 1.655 -2.012 -330.4 -299.4 -66.4
H 0.453 0.720 -3.100 69.3 20.3 -1052.0
H 2.203 -0.801 -2.293 -200.0 7.9 125.1
H 0.298 -1.315 -1.886 305.8 44.5 153.7
H 2.188 -1.257 -0.105 -34.6 159.7 25.2
H 1.907 0.390 0.069 525.2 951.3 376.1
H 0.829 -0.670 1.754 137.4 -34.4 231.8
H -1.158 -1.484 -0.034 46.3 15.3 40.1
H -0.077 1.349 0.672 1095.2 1728.1 -264.8
H -0.959 0.818 -1.094 381.7 168.5 -537.6
H -0.861 0.662 3.569 -127.6 42.1 -150.2
H -2.671 1.775 2.183 -202.8 298.1 -8.2
H -2.683 -0.575 2.235 106.0 152.1 -11.8

Bond to hydrogen, length, relaxed length, force on H away from its neighbour:
N1–H9 1.418 1.012 -449.4
N1–H10 0.866 1.012 1051.5
C2–H11 1.185 1.093 -233.4
C2–H12 1.233 1.089 -303.8
C3–H13 1.169 1.091 -142.6
C3–H14 0.893 1.094 1127.5
C4–H15 1.017 1.093 270.9
O5–H16 0.977 0.965 -54.0
C6–H17 0.816 1.099 2062.6
O7–H18 0.870 0.980 680.0
Si8–H19 1.651 1.479 -198.6
Si8–H20 1.326 1.476 358.0
Si8–H21 1.615 1.473 -185.4